# Calculated geometry and vibrations of OCC[C@H]1CCCS[C@@H]2CC[C@H]12, C10H18OS (gas phase, Å, at the energy minimum)

Frequencies (harmonic, cm-1): 60, 72, 87, 119, 147, 201, 218, 237, 270, 291, 322, 328, 373, 402, 447, 493, 582, 663, 687, 702, 764, 782, 838, 863, 893, 899, 959, 969, 979, 995, 1028, 1039, 1059, 1071, 1096, 1104, 1109, 1132, 1139, 1187, 1192, 1219, 1230, 1241, 1246, 1268, 1273, 1278, 1288, 1304, 1316, 1334, 1337, 1354, 1387, 1394, 1398, 1410, 1432, 1462, 1481, 1485, 1492, 1496, 1501, 1524, 3006, 3009, 3010, 3012, 3019, 3024, 3032, 3060, 3062, 3062, 3064, 3069, 3072, 3097, 3102, 3115, 3130, 3842
Zero-point energy: 168.3 kcal/mol
Entropy at 298.15 K (vibrations below 60 cm^-1 counted as 60): 462.1 J/(mol K)
Rotational constants (GHz): 1.221, 0.526, 0.403

30
OCC[C@H]1CCCS[C@@H]2CC[C@H]12
H -0.2277 0.3009 -2.0731
S -0.2819 -2.7179 -0.0004
C 1.8795 -0.6100 1.3501
C 0.1039 1.9326 0.4618
H -1.5056 1.2778 -1.3970
C -1.1333 2.6346 0.9901
H -2.0787 -2.9459 -1.4853
H -1.4818 2.1306 1.8976
O -0.9189 4.0166 1.2347
H 0.4852 2.4805 -0.4041
C -0.1542 0.4731 0.0803
H 2.6892 0.0418 1.6701
H 1.1594 -0.7135 2.1619
C 1.2089 -1.7771 -0.3535
H 3.2727 -1.9827 0.3400
C -1.2934 -2.1942 -1.4057
H 2.1444 -2.8568 1.3901
H -0.6750 -2.2752 -2.3028
C -1.9155 -0.8084 -1.3051
H -2.5675 -0.7751 -0.4291
C -0.9349 0.3607 -1.2386
H -2.5571 -0.6772 -2.1812
C 2.2669 -1.9810 0.7560
H 1.8495 0.2658 -0.6483
H 1.5222 -2.0101 -1.3708
C 1.1673 -0.2688 0.0212
H -0.7546 0.0138 0.8735
H -0.2056 4.0978 1.8703
H -1.9435 2.5941 0.2639
H 0.8801 1.9734 1.2335